# Computed bond strengths of NC(=S)COc1ccccc1 (gas phase, 298.15 K, machine-learned potential, ±0.02 eV)

| bond | radicals formed | bond dissociation enthalpy (eV) |
| --- | --- | --- |
| C-N | [NH2] + S=[C]COc1ccccc1 | 4.427 |
| C-C | N[C]=S + [CH2]Oc1ccccc1 | 3.666 |
| C-O | [CH2]C(N)=S + [O]c1ccccc1 | 2.552 |
| C-O | NC(=S)C[O] + [c]1ccccc1 | 4.365 |
| N-H | [NH]C(=S)COc1ccccc1 + [H] | 4.278 |
| C-H | NC(=S)[CH]Oc1ccccc1 + [H] | 3.673 |
| C-H | NC(=S)COc1[c]cccc1 + [H] | 4.917 |
| C-H | NC(=S)COc1c[c]ccc1 + [H] | 4.890 |
| C-H | NC(=S)COc1cc[c]cc1 + [H] | 4.932 |